Conformers (calculated, isolated molecules, atoms numbered as in the SMILES, hydrogens last, ±0.4 kJ/mol):

O=CNC(=S)NC=O:

conformer	shape	relative energy (kJ/mol)
1	O1-C2-N3-C4 -1°; C2-N3-C4-S5 -179°; N3-C4-N6-C7 180°; C4-N6-C7-O8 180°; hydrogen bond N6-H···O1 1.89 Å	0.0
2	O1-C2-N3-C4 180°; C2-N3-C4-S5 1°; N3-C4-N6-C7 -180°; C4-N6-C7-O8 -179°	19.8
3	O1-C2-N3-C4 0°; C2-N3-C4-S5 179°; N3-C4-N6-C7 -179°; C4-N6-C7-O8 -1°; hydrogen bond N6-H···O1 1.83 Å	20.3
4	O1-C2-N3-C4 174°; C2-N3-C4-S5 -160°; N3-C4-N6-C7 -173°; C4-N6-C7-O8 -175°	25.3
5	O1-C2-N3-C4 18°; C2-N3-C4-S5 135°; N3-C4-N6-C7 -24°; C4-N6-C7-O8 -174°	29.4

O=CNC(=S)NCCl:

conformer	shape	relative energy (kJ/mol)
1	O1-C2-N3-C4 -1°; C2-N3-C4-S5 -178°; N3-C4-N6-C7 -176°; C4-N6-C7-Cl8 87°; hydrogen bond N6-H···O1 1.87 Å	0.0
2	O1-C2-N3-C4 0°; C2-N3-C4-S5 -180°; N3-C4-N6-C7 180°; C4-N6-C7-Cl8 180°; hydrogen bond N6-H···O1 1.90 Å	6.9
3	O1-C2-N3-C4 174°; C2-N3-C4-S5 -9°; N3-C4-N6-C7 -8°; C4-N6-C7-Cl8 77°	24.5
4	O1-C2-N3-C4 180°; C2-N3-C4-S5 -1°; N3-C4-N6-C7 -180°; C4-N6-C7-Cl8 -179°	30.6

O=CNC(=S)NS:

conformer	shape	relative energy (kJ/mol)
1	O1-C2-N3-C4 -1°; C2-N3-C4-S5 -179°; N3-C4-N6-S7 -180°; C4-N6-S7-H11 -1°; hydrogen bond N6-H···O1 1.84 Å	0.0
2	O1-C2-N3-C4 179°; C2-N3-C4-S5 1°; N3-C4-N6-S7 1°; C4-N6-S7-H11 -90°	2.4
3	O1-C2-N3-C4 -173°; C2-N3-C4-S5 150°; N3-C4-N6-S7 -44°; C4-N6-S7-H11 -66°	23.8
4	O1-C2-N3-C4 172°; C2-N3-C4-S5 -147°; N3-C4-N6-S7 43°; C4-N6-S7-H11 -117°	26.0
5	O1-C2-N3-C4 179°; C2-N3-C4-S5 1°; N3-C4-N6-S7 180°; C4-N6-S7-H11 1°	28.4